Molecules in contact (computed, isolated molecules, best geometry found, against the relaxed molecules far apart, ±0.4 kJ/mol)

pair: interaction energy (kJ/mol); closest contact
Clc1ccccc1 with N#N: -6; C···N 3.46 Å
SCCBr with O=c1cccc[nH]1: -41; H···O 2.37 Å